Calculated electron affinities of radicals (gas phase, 298.15 K, ±0.6 kcal/mol)

| radical | anion | electron affinity (kcal/mol) |
| --- | --- | --- |
| [O]NC1NC1C(=O)O | O=C(O)C1NC1N[O-] | 36.5 |
| CS(=O)(=O)C(N)C(=O)N[CH]C(N)=O | CS(=O)(=O)C(N)C(=O)N[CH-]C(N)=O | 42.5 |
| C=C[C](OC(C)=N)C(N)=O | C=C[C-](OC(C)=N)C(N)=O | 44.6 |
| N#C[CH]C#Cc1ccc(N)cc1 | N#C[CH-]C#Cc1ccc(N)cc1 | 46.7 |
| N#CCC#Cc1ccc([NH])cc1 | N#CCC#Cc1ccc([NH-])cc1 | 50.4 |
| O=C(O)[C]1NC1NO | O=C(O)[C-]1NC1NO | 51.8 |
| CS(=O)(=O)[C](N)C(=O)NCC(N)=O | CS(=O)(=O)[C-](N)C(=O)NCC(N)=O | 54.4 |
| [CH2]S(=O)(=O)C(N)C(=O)NCC(N)=O | [CH2-]S(=O)(=O)C(N)C(=O)NCC(N)=O | 60.7 |
| [CH2]S(=O)(=O)c1cc(Cc2ccccc2)nc(Cl)n1 | [CH2-]S(=O)(=O)c1cc(Cc2ccccc2)nc(Cl)n1 | 66.0 |
| C=CC(OC(C)=N)C([NH])=O | C=CC(OC(C)=N)C([NH-])=O | 71.0 |
| NCc1cccc2c1[N]C(C=O)=C2 | NCc1cccc2cc(C=O)[n-]c12 | 72.7 |
| CS(=O)(=O)C(N)C(=O)NCC([NH])=O | CS(=O)(=O)C(N)C(=O)NCC([NH-])=O | 83.1 |
| CS(=O)(=O)C(N)C(=O)[N]CC(N)=O | CS(=O)(=O)C(N)C(=O)[N-]CC(N)=O | 90.1 |
| [O]C(=O)C1NC1NO | O=C([O-])C1NC1NO | 92.0 |